# Computed geometry (gas phase, Å, at the energy minimum)

13
C5H4ClNO2
N -0.39 2.56 1.47
H -0.68 -0.53 1.77
O 1.39 -0.74 -0.59
H -1.70 0.31 -0.73
C -0.32 1.44 1.23
C -0.92 -0.37 -0.41
H -1.32 -1.38 -0.34
Cl 0.53 1.22 -2.09
C -0.26 0.01 0.92
O 2.02 -0.59 1.56
H 0.19 -1.09 -2.18
C 0.27 -0.38 -1.36
C 1.19 -0.45 0.73

Structure: N#C[C@H]1C[C@@H](Cl)OC1=O